Calculated tautomers (isolated molecules, 298.15 K, ±0.3 kcal/mol):

tautomer A: tautomer B | ΔH (A to B) (kcal/mol) | ΔG (A to B) (kcal/mol)
- N=C(O)CC=CCF: NC(=O)CC=CCF | -11.4 | -11.8
- NC(O)=CC=CCF: NC(=O)CC=CCF | -17.7 | -17.8
- CSc1nnc[nH]1: CSc1nc[nH]n1 | -5.0 | -4.6
- CSc1ncn[nH]1: CSc1nc[nH]n1 | 0.8 | 1.0
- CC=CC=C(O)O: CC=CCC(=O)O | -20.8 | -20.6
- COC(O)=C(C)CN: COC(=O)C(C)CN | -23.0 | -23.0